Calculated conformers (isolated molecules, atoms numbered as in the SMILES, hydrogens last, machine-learned potential, ±0.1 kcal/mol):

**C1=C[C@@H](Cc2ccccc2)CCC1**

conformer  shape                                 energy above the lowest (kcal/mol)
1          C2-C3-C4-C5 -175°; C3-C4-C5-C6 76°    0.00
2          C2-C3-C4-C5 -64°; C3-C4-C5-C6 106°    0.14
3          C2-C3-C4-C5 -172°; C3-C4-C5-C6 -106°  0.40
4          C2-C3-C4-C5 68°; C3-C4-C5-C6 98°      0.88
5          C2-C3-C4-C5 71°; C3-C4-C5-C6 99°      1.29

**C1=C[C@@H](c2ccccc2)[C@@H](c2ccco2)CC1**

conformer  shape                                    energy above the lowest (kcal/mol)
1          C2-C3-C4-C5 34°; C3-C10-C11-C12 111°     0.00
2          C2-C3-C4-C5 -146°; C3-C10-C11-C12 -90°   1.03
3          C2-C3-C4-C5 -144°; C3-C10-C11-C12 -113°  2.11
4          C2-C3-C4-C5 135°; C3-C10-C11-C12 30°     4.39